Bond lengths and angles (computed, isolated molecules, atoms numbered as in the SMILES, hydrogens last)

C[C@@H]1N[C@@]2(C(=O)Nc3ccccc3Cl)OCC[C@@H]2C[C@H]1C(F)(F)F:

bond: length (Å)
C1-C2: 1.519
C2-N3: 1.473
N3-C4: 1.431
C4-C5: 1.551
C5=O6: 1.220
C5-N7: 1.358
N7-C8: 1.397
C8:C9: 1.397
C9:C10: 1.389
C10:C11: 1.389
C11:C12: 1.389
C12:C13: 1.385
C13-Cl14: 1.736
C4-O15: 1.433
O15-C16: 1.446
C16-C17: 1.535
C17-C18: 1.516
C18-C19: 1.514
C19-C20: 1.550
C20-C21: 1.509
C21-F22: 1.344
C21-F23: 1.341
C21-F24: 1.339
C20-C2: 1.547
C18-C4: 1.522
C13:C8: 1.401

angle: value (degrees)
C1-C2-N3: 106.9
C1-C2-C20: 114.3
N3-C2-C20: 111.1
C2-N3-C4: 116.6
N3-C4-C5: 110.2
N3-C4-O15: 112.5
N3-C4-C18: 109.9
C5-C4-O15: 108.7
C5-C4-C18: 112.8
O15-C4-C18: 102.6
C4-C5-O6: 121.5
C4-C5-N7: 113.2
O6-C5-N7: 125.3
C5-N7-C8: 128.6

C[C@@H]1N[C@@]2(C(=O)Nc3ccccc3Cl)OCC[C@H]2C[C@@H]1C(F)(F)F:

bond: length (Å)
C1-C2: 1.518
C2-N3: 1.462
N3-C4: 1.435
C4-C5: 1.546
C5=O6: 1.216
C5-N7: 1.362
N7-C8: 1.396
C8:C9: 1.398
C9:C10: 1.389
C10:C11: 1.389
C11:C12: 1.389
C12:C13: 1.385
C13-Cl14: 1.735
C4-O15: 1.417
O15-C16: 1.433
C16-C17: 1.536
C17-C18: 1.529
C18-C19: 1.528
C19-C20: 1.529
C20-C21: 1.517
C21-F22: 1.344
C21-F23: 1.340
C21-F24: 1.338
C20-C2: 1.531
C18-C4: 1.539
C13:C8: 1.401

angle: value (degrees)
C1-C2-N3: 108.5
C1-C2-C20: 115.8
N3-C2-C20: 109.6
C2-N3-C4: 116.3
N3-C4-C5: 109.2
N3-C4-O15: 111.5
N3-C4-C18: 113.9
C5-C4-O15: 109.5
C5-C4-C18: 108.4
O15-C4-C18: 104.2
C4-C5-O6: 121.0
C4-C5-N7: 113.0
O6-C5-N7: 125.8
C5-N7-C8: 128.2